## Calculated geometry (gas phase, Å, at the energy minimum)

### CN(C)/C(COc1ccccc1)=N\O, C10H14N2O2

28
CN(C)/C(COc1ccccc1)=N\O
H 1.565 1.776 1.857
N 0.325 1.974 -1.741
C 0.576 1.587 -0.536
H -1.092 -1.220 2.717
H -2.510 -1.857 -1.965
H 3.368 0.359 -1.229
H 1.125 2.236 -3.399
C 2.406 -0.016 -0.878
H 2.571 -0.902 -0.263
O 1.456 1.848 -2.586
H 1.726 0.016 1.813
N 1.701 0.969 -0.075
C -2.298 -2.789 -0.047
C -1.895 -2.608 1.274
H -1.414 2.198 -0.166
C -2.202 -1.729 -0.937
O -0.841 0.848 1.318
H -1.964 -3.423 1.980
H -2.680 -3.745 -0.375
C -0.545 1.904 0.423
C 2.034 0.949 1.335
C -1.404 -1.382 1.695
C -1.315 -0.321 0.794
C -1.711 -0.488 -0.530
H 1.809 -0.297 -1.737
H -0.272 2.741 1.064
H -1.633 0.316 -1.245
H 3.115 1.056 1.438

Rotational constants (GHz): 1.136, 0.468, 0.429

### COCCOS(=O)(=O)OC, C4H10O5S

20
COCCOS(=O)(=O)OC
H 0.233 -0.494 1.593
H 0.437 -2.995 -0.298
C 1.112 0.000 1.188
H 1.824 0.162 1.996
O -1.603 0.906 0.128
C 1.750 -0.790 0.071
H -2.277 0.438 -1.716
S -0.690 1.832 1.003
H 2.561 -0.209 -0.364
H -0.607 -2.334 -1.572
H -0.554 0.893 -1.668
O 0.865 -1.087 -0.983
H 2.168 -1.711 0.496
C -1.549 1.126 -1.301
H -1.821 2.154 -1.519
O -0.718 3.153 0.504
O -1.020 1.515 2.340
O 0.748 1.300 0.668
H -0.788 -1.763 0.094
C -0.070 -2.096 -0.658

Rotational constants (GHz): 1.926, 0.880, 0.745

### Nc1nc(=O)[nH]cc1-c1cccs1, C8H7N3OS

20
Nc1nc(=O)[nH]cc1-c1cccs1
C -1.111 -0.552 -1.638
H -0.948 1.758 1.495
C 2.419 1.515 1.658
H 2.767 -1.450 -0.662
C 0.200 0.343 0.373
H 0.971 2.678 2.525
C -0.930 -0.300 -0.301
H 1.082 -1.674 -0.985
C 0.028 1.358 1.258
N 1.833 -1.083 -0.680
C -2.353 -1.181 -1.921
H -0.391 -0.265 -2.390
C 1.574 -0.073 0.183
N 2.602 0.474 0.785
N 1.088 1.917 1.878
H -4.073 -1.848 -0.721
S -2.285 -0.860 0.608
O 3.308 2.092 2.247
H -2.683 -1.448 -2.913
C -3.098 -1.399 -0.797

Rotational constants (GHz): 1.874, 0.423, 0.367

### C=C[C@H]1[C@H](S)[C@@H](N(C)C)[C@@H]2[C@@H](C#N)NCC[C@H]2NC[C@H]1O, C15H26N4OS

47
C=C[C@H]1[C@H](S)[C@@H](N(C)C)[C@@H]2[C@@H](C#N)NCC[C@H]2NC[C@H]1O
H -2.849 -3.597 -0.536
C -0.251 -0.695 -0.151
C 2.440 -0.216 -2.354
N 2.119 -0.449 -0.956
H -0.253 -0.254 4.039
C 1.164 -2.439 0.915
H 1.105 -0.223 2.804
H -1.406 1.540 2.945
S 2.156 2.718 -0.238
N 1.921 -2.684 1.754
O -1.944 3.405 1.330
H 0.583 -2.455 -1.077
H 3.844 0.567 -0.196
C -1.388 -0.532 -1.167
H -2.488 0.975 -1.958
C -1.185 2.517 0.511
H -0.648 -0.472 0.837
C 0.169 0.193 3.150
H -3.012 -1.225 0.076
H 0.440 2.885 1.758
C 0.001 1.975 1.331
C 3.325 -0.398 -0.145
C -2.544 -1.486 -0.875
H -3.297 -1.391 -1.661
C 0.145 -2.179 -0.109
H -2.466 0.796 0.773
H -3.112 2.094 -0.208
H -1.653 -3.218 -1.783
C 1.182 1.373 0.536
H 0.544 0.819 -1.391
H 3.192 -0.938 -2.674
H -0.794 3.056 -0.357
N -1.024 -2.988 0.239
C -0.468 1.186 2.530
H 3.115 -0.642 0.892
H -0.981 -0.793 -2.153
H 4.005 -1.165 -0.514
H 1.878 0.992 1.284
H -0.734 -3.946 0.384
H 1.552 -0.362 -2.969
C -2.211 1.514 -0.012
C -2.042 -2.915 -0.799
H 1.256 3.039 -1.175
N -1.777 0.872 -1.250
H -1.353 4.076 1.679
H 2.830 0.794 -2.539
C 0.914 0.277 -0.519

Rotational constants (GHz): 0.340, 0.290, 0.227